Bond dissociation enthalpies, computed (gas phase, 298.15 K, ±2 kJ/mol):

CP(C)COC(=S)CCl:

bond	radicals formed	bond dissociation enthalpy (kJ/mol)
C-O	[CH2]P(C)C + [O]C(=S)CCl	241
C-Cl	[CH2]C(=S)OCP(C)C + [Cl] (chlorine atom)	298
C-P	C[P]C + [CH2]OC(=S)CCl	301
C-P	[CH3] (methyl radical) + C[P]COC(=S)CCl	314
C-C	CP(C)CO[C]=S + [CH2]Cl	354
C-H	CP(C)COC(=S)[CH]Cl + [H] (hydrogen atom)	357
C-O	CP(C)C[O] + S=[C]CCl	370
C-H	CP(C)[CH]OC(=S)CCl + [H] (hydrogen atom)	398
C-H	[CH2]P(C)COC(=S)CCl + [H] (hydrogen atom)	411

Fc1ccc(C2CC2)s1:

bond	radicals formed	bond dissociation enthalpy (kJ/mol)
C-H	Fc1ccc([C]2CC2)s1 + [H] (hydrogen atom)	396
C-H	Fc1ccc(C2[CH]C2)s1 + [H] (hydrogen atom)	456
C-H	Fc1c[c]c(C2CC2)s1 + [H] (hydrogen atom)	483
C-H	Fc1[c]cc(C2CC2)s1 + [H] (hydrogen atom)	492
C-C	Fc1cc[c]s1 + [CH]1CC1	492
C-F	[F] (fluorine atom) + [c]1ccc(C2CC2)s1	518

CC(=S)Br:

bond	radicals formed	bond dissociation enthalpy (kJ/mol)
C-Br	C[C]=S + [Br] (bromine atom)	271
C-C	[CH3] (methyl radical) + S=[C]Br	359
C-H	[CH2]C(=S)Br + [H] (hydrogen atom)	361